**Tautomeric equilibria, calculated (isolated molecules, 298.15 K, from a machine-learned potential, ±0.02 eV)**

| tautomer A | tautomer B | ΔH (A to B) (eV) | ΔG (A to B) (eV) |
| --- | --- | --- | --- |
| COC(O)C(O)=C(C)C | COC(=O)C(O)C(C)C | -1.074 | -1.046 |
| COC(O)C(=O)C(C)C | COC(=O)C(O)C(C)C | -0.652 | -0.641 |
| COC(O)=C(O)C(C)C | COC(=O)C(O)C(C)C | -1.215 | -1.192 |
| COC(O)C(O)=Cc1ccccc1 | COC(=O)C(O)Cc1ccccc1 | -1.003 | -0.997 |
| COC(O)C(=O)Cc1ccccc1 | COC(=O)C(O)Cc1ccccc1 | -0.635 | -0.621 |
| COC(O)=C(O)Cc1ccccc1 | COC(=O)C(O)Cc1ccccc1 | -1.160 | -1.130 |
| COC(O)=C(O)F | COC(=O)C(O)F | -1.499 | -1.484 |
| COC(O)C(=O)F | COC(=O)C(O)F | -0.331 | -0.318 |
| COC(O)C(=O)NC(C)=O | COC(=O)C(O)NC(C)=O | -0.242 | -0.264 |
| C=C(O)NC(=O)C(O)OC | COC(=O)C(O)NC(C)=O | -0.987 | -1.030 |
| COC(O)C(=O)N=C(C)O | COC(=O)C(O)NC(C)=O | -0.669 | -0.686 |
| C=C(O)N=C(O)C(O)OC | COC(=O)C(O)NC(C)=O | -1.584 | -1.621 |
| COC(O)C(=O)O | COC(=O)C(O)O | -0.018 | -0.029 |
| COC(O)=C(O)O | COC(=O)C(O)O | -1.257 | -1.262 |
| COC(O)=C(O)OC | COC(=O)C(O)OC | -1.368 | -1.335 |
| C=C(O)OC(O)C(=O)OC | COC(=O)C(O)OC(C)=O | -1.123 | -1.139 |
| C=C(O)OC(O)=C(O)OC | COC(=O)C(O)OC(C)=O | -2.545 | -2.551 |
| COC(O)C(=O)OC(C)=O | COC(=O)C(O)OC(C)=O | -0.489 | -0.489 |
| COC(O)=C(O)OC(C)=O | COC(=O)C(O)OC(C)=O | -1.316 | -1.317 |
| COC(O)=C(O)SC | COC(=O)C(O)SC | -1.114 | -1.087 |
| COC(O)C(=O)SC | COC(=O)C(O)SC | -0.303 | -0.296 |